Proton affinities, computed (isolated molecules, 298.15 K, ±1.8 kJ/mol):

Brc1cccc(CSc2cncnc2)c1:

ion formed: atom, proton affinity (kJ/mol)
Brc1cccc(CSc2cnc[nH+]c2)c1: N, 910
Brc1cccc(C[SH+]c2cncnc2)c1: S, 808

Brc1ccnc2c1CSCC2:

Brc1cc[nH+]c2c1CSCC2: N, 938
Brc1ccnc2c1C[SH+]CC2: S, 836

Brc1ccnnc1:

Brc1cc[nH+]nc1: N, 903
Brc1ccn[nH+]c1: N, 896

Brc1ccnnn1:

Brc1ccn[nH+]n1: N, 862
Brc1cc[nH+]nn1: N, 852
Brc1ccnn[nH+]1: N, 848

Brc1ccsn1:

Brc1ccs[nH+]1: N, 860

Brc1cn[nH]c1:

Brc1c[nH][nH+]c1: N, 871

Brc1cnn(C=Nc2c[nH]nn2)c1:

Brc1cnn(C=[NH+]c2c[nH]nn2)c1: N, 908
Brc1cnn(C=Nc2c[nH]n[nH+]2)c1: N, 906
Brc1c[nH+]n(C=Nc2c[nH]nn2)c1: N, 895
Brc1cnn(C=Nc2c[nH][nH+]n2)c1: N, 851

Brc1cnoc1:

Brc1c[nH+]oc1: N, 825

Brc1conn1:

Brc1con[nH+]1: N, 783
Brc1co[nH+]n1: N, 754

Brc1ncno1:

Brc1[nH+]cno1: N, 812
Brc1nc[nH+]o1: N, 787

Brc1ncsc1CCc1cnn[nH]1:

Brc1ncsc1CCc1c[nH+]n[nH]1: N, 927
Brc1[nH+]csc1CCc1cnn[nH]1: N, 890
Brc1ncsc1CCc1cn[nH+][nH]1: N, 883

Brc1nnno1:

Brc1[nH+]nno1: N, 776
Brc1n[nH+]no1: N, 741
Brc1nn[nH+]o1: N, 699